Relaxed molecules, calculated positions (Å). Atoms in the order of the SMILES, hydrogens last

atom x y z
C1 3.580 0.940 2.339
C2 2.396 0.493 1.522
O3 2.207 -0.687 1.256
N4 1.554 1.483 1.125
C5 0.376 1.309 0.389
C6 -0.530 2.249 -0.033
C7 -1.540 1.531 -0.740
C8 -1.211 0.198 -0.721
C9 -1.904 -0.995 -1.296
C10 -2.322 -1.981 -0.205
C11 -1.043 -1.693 -2.350
N12 -0.031 0.077 -0.024
H13 3.437 0.608 3.365
H14 4.469 0.452 1.950
H15 3.724 2.019 2.331
H16 1.779 2.427 1.376
H17 -0.478 3.310 0.144
H18 -2.413 1.950 -1.210
H19 -2.805 -0.616 -1.782
H20 -2.863 -2.825 -0.635
H21 -1.447 -2.377 0.313
H22 -2.961 -1.499 0.533
H23 -0.762 -1.002 -3.143
H24 -0.128 -2.084 -1.904
H25 -1.582 -2.530 -2.794
H26 0.501 -0.751 0.191

Bonds of each atom but hydrogen, with their lengths:
C1: C2 1.506, H13 1.088, H14 1.086, H15 1.089
C2: C1 1.506, O3 1.224, N4 1.359
O3: C2 1.224
N4: C2 1.359, C5 1.400, H16 1.002
C5: N4 1.400, C6 1.372, N12 1.362
C6: C5 1.372, C7 1.427, H17 1.077
C7: C6 1.427, C8 1.373, H18 1.076
C8: C7 1.373, C9 1.495, N12 1.376
C9: C8 1.495, C10 1.529, C11 1.530, H19 1.092
C10: C9 1.529, H20 1.091, H21 1.091, H22 1.089
C11: C9 1.530, H23 1.089, H24 1.090, H25 1.090
N12: C5 1.362, C8 1.376, H26 1.007

Double bond: C2=O3
Aromatic bonds: C5:C6, C5:N12, C6:C7, C7:C8, C8:N12

SMILES: CC(=O)Nc1ccc(C(C)C)[nH]1

---

atom x y z
C1 -0.989 -2.419 -3.773
C2 -0.353 -1.519 -2.753
C3 -0.404 -0.132 -2.886
C4 0.210 0.699 -1.957
C5 0.886 0.162 -0.866
C6 1.505 1.085 0.160
N7 2.643 0.447 0.820
C8 0.422 1.457 1.174
O9 -0.410 2.316 0.900
N10 0.444 0.754 2.315
C11 -0.499 0.949 3.407
C12 -1.950 0.640 3.052
O13 -2.622 1.720 2.455
C14 0.931 -1.224 -0.718
C15 0.321 -2.050 -1.654
H16 -1.472 -3.271 -3.297
H17 -0.242 -2.809 -4.467
H18 -1.738 -1.885 -4.356
H19 -0.928 0.303 -3.726
H20 0.149 1.774 -2.070
H21 1.760 2.024 -0.338
H22 3.238 0.013 0.127
H23 3.202 1.142 1.298
H24 1.197 0.090 2.399
H25 -0.174 0.293 4.213
H26 -0.442 1.980 3.761
H27 -2.487 0.412 3.973
H28 -1.975 -0.254 2.419
H29 -2.026 2.084 1.782
H30 1.438 -1.657 0.134
H31 0.364 -3.123 -1.524

Bonds of each atom but hydrogen, with their lengths:
C1: C2 1.502, H16 1.089, H17 1.092, H18 1.089
C2: C1 1.502, C3 1.394, C15 1.394
C3: C2 1.394, C4 1.389, H19 1.081
C4: C3 1.389, C5 1.391, H20 1.083
C5: C4 1.391, C6 1.513, C14 1.395
C6: C5 1.513, N7 1.462, C8 1.530, H21 1.093
N7: C6 1.462, H22 1.011, H23 1.012
C8: C6 1.530, O9 1.227, N10 1.340
O9: C8 1.227
N10: C8 1.340, C11 1.456, H24 1.007
C11: N10 1.456, C12 1.525, H25 1.089, H26 1.092
C12: C11 1.525, O13 1.405, H27 1.090, H28 1.096
O13: C12 1.405, H29 0.970
C14: C5 1.395, C15 1.389, H30 1.082
C15: C2 1.394, C14 1.389, H31 1.082

Double bond: C8=O9
Aromatic bonds: C2:C3, C2:C15, C3:C4, C4:C5, C5:C14, C14:C15

SMILES: Cc1ccc([C@H](N)C(=O)NCCO)cc1

---

atom x y z
C1 -2.733 2.924 2.625
C2 -2.029 1.983 1.687
C3 -0.801 2.320 1.119
C4 -0.137 1.439 0.276
C5 -0.681 0.190 -0.024
C6 0.061 -0.780 -0.920
C7 0.563 -0.096 -2.165
C8 1.791 -0.244 -2.668
C9 2.817 -1.164 -2.075
C10 2.174 -2.161 -1.124
C11 1.214 -1.446 -0.164
C12 0.741 -2.452 0.852
O13 -0.358 -2.952 0.870
C14 -1.910 -0.148 0.540
C15 -2.574 0.738 1.380
H16 -3.813 2.807 2.560
H17 -2.486 3.960 2.402
H18 -2.441 2.729 3.659
H19 -0.363 3.287 1.334
H20 0.808 1.729 -0.165
H21 -0.644 -1.566 -1.207
H22 -0.136 0.572 -2.655
H23 2.068 0.314 -3.554
H24 3.578 -0.579 -1.548
H25 3.340 -1.694 -2.873
H26 1.603 -2.898 -1.694
H27 2.937 -2.705 -0.562
H28 1.784 -0.681 0.375
H29 1.505 -2.763 1.589
H30 -2.341 -1.117 0.326
H31 -3.530 0.457 1.802

Bonds of each atom but hydrogen, with their lengths:
C1: C2 1.504, H16 1.088, H17 1.088, H18 1.092
C2: C1 1.504, C3 1.394, C15 1.393
C3: C2 1.394, C4 1.388, H19 1.083
C4: C3 1.388, C5 1.395, H20 1.082
C5: C4 1.395, C6 1.515, C14 1.394
C6: C5 1.515, C7 1.507, C11 1.531, H21 1.094
C7: C6 1.507, C8 1.335, H22 1.084
C8: C7 1.335, C9 1.500, H23 1.083
C9: C8 1.500, C10 1.520, H24 1.095, H25 1.091
C10: C9 1.520, C11 1.534, H26 1.093, H27 1.093
C11: C6 1.531, C10 1.534, C12 1.506, H28 1.096
C12: C11 1.506, O13 1.208, H29 1.106
O13: C12 1.208
C14: C5 1.394, C15 1.390, H30 1.082
C15: C2 1.393, C14 1.390, H31 1.082

Double bonds: C7=C8, C12=O13
Aromatic bonds: C2:C3, C2:C15, C3:C4, C4:C5, C5:C14, C14:C15

SMILES: Cc1ccc([C@H]2C=CCC[C@@H]2C=O)cc1

---

atom x y z
O1 -4.429 0.567 0.142
C2 -3.647 1.328 0.645
O3 -3.865 2.658 0.709
C4 -2.341 0.959 1.296
C5 -1.983 -0.473 1.083
C6 -0.748 -0.893 0.827
O7 0.312 -0.025 0.814
C8 1.351 -0.325 -0.034
C9 2.605 0.156 0.325
C10 3.691 -0.087 -0.503
C11 3.531 -0.810 -1.683
C12 2.272 -1.279 -2.032
C13 1.171 -1.036 -1.215
H14 -4.721 2.811 0.292
H15 -1.562 1.623 0.926
H16 -2.450 1.188 2.361
H17 -2.766 -1.214 1.141
H18 -0.498 -1.933 0.667
H19 2.709 0.708 1.247
H20 4.666 0.285 -0.224
H21 4.379 -1.002 -2.324
H22 2.134 -1.833 -2.951
H23 0.186 -1.375 -1.503

Bonds of each atom but hydrogen, with their lengths:
O1: C2 1.202
C2: O1 1.202, O3 1.349, C4 1.505
O3: C2 1.349, H14 0.964
C4: C2 1.505, C5 1.491, H15 1.088, H16 1.095
C5: C4 1.491, C6 1.329, H17 1.080
C6: C5 1.329, O7 1.370, H18 1.082
O7: C6 1.370, C8 1.374
C8: O7 1.374, C9 1.390, C13 1.390
C9: C8 1.390, C10 1.387, H19 1.080
C10: C9 1.387, C11 1.393, H20 1.080
C11: C10 1.393, C12 1.388, H21 1.080
C12: C11 1.388, C13 1.392, H22 1.082
C13: C8 1.390, C12 1.392, H23 1.081

Double bonds: O1=C2, C5=C6
Aromatic bonds: C8:C9, C8:C13, C9:C10, C10:C11, C11:C12, C12:C13

SMILES: O=C(O)C/C=C\Oc1ccccc1

---

atom x y z
C1 1.117 0.481 -2.350
C2 1.488 0.466 -0.867
C3 0.707 1.458 -0.076
O4 1.104 2.733 -0.368
C5 -0.257 1.203 0.824
C6 -0.771 -0.122 1.155
C7 -1.093 -1.175 0.335
C8 -1.573 -2.310 1.042
C9 -1.624 -2.104 2.390
S10 -1.074 -0.537 2.803
H11 0.071 0.208 -2.493
H12 1.733 -0.225 -2.905
H13 1.267 1.473 -2.771
H14 1.338 -0.525 -0.444
H15 2.543 0.722 -0.758
H16 0.564 3.352 0.131
H17 -0.687 2.041 1.363
H18 -1.015 -1.121 -0.740
H19 -1.884 -3.230 0.569
H20 -1.957 -2.784 3.157

Bonds of each atom but hydrogen, with their lengths:
C1: C2 1.529, H11 1.090, H12 1.089, H13 1.088
C2: C1 1.529, C3 1.490, H14 1.088, H15 1.091
C3: C2 1.490, O4 1.367, C5 1.343
O4: C3 1.367, H16 0.961
C5: C3 1.343, C6 1.459, H17 1.085
C6: C5 1.459, C7 1.373, S10 1.726
C7: C6 1.373, C8 1.421, H18 1.079
C8: C7 1.421, C9 1.365, H19 1.080
C9: C8 1.365, S10 1.711, H20 1.078
S10: C6 1.726, C9 1.711

Double bond: C3=C5
Aromatic bonds: C6:C7, C6:S10, C7:C8, C8:C9, C9:S10

SMILES: CC/C(O)=C\c1cccs1

---

atom x y z
C1 2.442 3.792 -0.062
C2 1.728 2.474 -0.167
C3 2.187 1.354 0.529
C4 1.552 0.126 0.411
C5 0.432 -0.018 -0.407
C6 -0.312 -1.315 -0.490
C7 0.556 -2.562 -0.572
O8 1.623 -2.695 -1.092
O9 -0.077 -3.588 0.054
C10 -1.334 -3.145 0.592
C11 -1.207 -1.632 0.709
C12 -2.520 -0.884 0.728
O13 -3.215 -1.167 -0.478
C14 -0.029 1.096 -1.104
C15 0.610 2.326 -0.984
H16 3.241 3.859 -0.802
H17 2.892 3.916 0.921
H18 1.760 4.622 -0.234
H19 3.057 1.446 1.165
H20 1.941 -0.729 0.947
H21 -0.936 -1.325 -1.388
H22 -1.478 -3.648 1.545
H23 -2.131 -3.421 -0.097
H24 -0.663 -1.384 1.624
H25 -3.110 -1.196 1.596
H26 -2.318 0.187 0.820
H27 -4.031 -0.667 -0.485
H28 -0.896 1.000 -1.746
H29 0.235 3.179 -1.535

Bonds of each atom but hydrogen, with their lengths:
C1: C2 1.503, H16 1.091, H17 1.088, H18 1.088
C2: C1 1.503, C3 1.396, C15 1.393
C3: C2 1.396, C4 1.387, H19 1.082
C4: C3 1.387, C5 1.394, H20 1.081
C5: C4 1.394, C6 1.498, C14 1.393
C6: C5 1.498, C7 1.522, C11 1.529, H21 1.094
C7: C6 1.522, O8 1.194, O9 1.358
O8: C7 1.194
O9: C7 1.358, C10 1.437
C10: O9 1.437, C11 1.523, H22 1.087, H23 1.089
C11: C6 1.529, C10 1.523, C12 1.511, H24 1.093
C12: C11 1.511, O13 1.420, H25 1.095, H26 1.094
O13: C12 1.420, H27 0.957
C14: C5 1.393, C15 1.391, H28 1.083
C15: C2 1.393, C14 1.391, H29 1.083

Double bond: C7=O8
Aromatic bonds: C2:C3, C2:C15, C3:C4, C4:C5, C5:C14, C14:C15

SMILES: Cc1ccc([C@H]2C(=O)OC[C@@H]2CO)cc1

---

atom x y z
C1 3.519 -1.092 -0.354
O2 2.510 -0.236 -0.890
C3 1.293 -0.390 -0.332
O4 1.086 -1.195 0.550
C5 0.348 0.540 -0.948
C6 -0.960 0.623 -0.646
O7 -1.697 1.533 -1.322
C8 -1.699 -0.216 0.350
C9 -2.408 0.603 1.403
F10 -3.430 1.362 0.806
H11 3.660 -0.897 0.706
H12 3.245 -2.136 -0.487
H13 4.421 -0.860 -0.908
H14 0.741 1.201 -1.704
H15 -2.568 1.598 -0.916
H16 -2.440 -0.819 -0.180
H17 -0.996 -0.888 0.837
H18 -2.883 -0.036 2.143
H19 -1.739 1.306 1.894

Bonds of each atom but hydrogen, with their lengths:
C1: O2 1.428, H11 1.087, H12 1.088, H13 1.084
O2: C1 1.428, C3 1.348
C3: O2 1.348, O4 1.212, C5 1.462
O4: C3 1.212
C5: C3 1.462, C6 1.345, H14 1.078
C6: C5 1.345, O7 1.352, C8 1.497
O7: C6 1.352, H15 0.963
C8: C6 1.497, C9 1.511, H16 1.093, H17 1.088
C9: C8 1.511, F10 1.406, H18 1.087, H19 1.088
F10: C9 1.406

Double bonds: C3=O4, C5=C6

SMILES: COC(=O)/C=C(/O)CCF

---

atom x y z
C1 2.529 1.219 4.120
C2 2.154 0.552 2.878
C3 1.831 0.008 1.848
N4 1.584 -0.672 0.715
C5 0.529 -0.372 0.034
C6 0.289 -1.126 -1.183
C7 -0.742 -0.983 -2.037
C8 -1.865 -0.014 -1.916
C9 -2.902 -0.095 -3.004
O10 -1.953 0.792 -1.009
H11 1.816 1.999 4.380
H12 3.514 1.673 4.027
H13 2.567 0.503 4.939
H14 -0.167 0.404 0.333
H15 1.041 -1.877 -1.392
H16 -0.776 -1.633 -2.902
H17 -3.332 -1.097 -3.032
H18 -2.436 0.083 -3.974
H19 -3.681 0.639 -2.827

Bonds of each atom but hydrogen, with their lengths:
C1: C2 1.459, H11 1.088, H12 1.089, H13 1.089
C2: C1 1.459, C3 1.209
C3: C2 1.209, N4 1.344
N4: C3 1.344, C5 1.291
C5: N4 1.291, C6 1.452, H14 1.084
C6: C5 1.452, C7 1.346, H15 1.083
C7: C6 1.346, C8 1.488, H16 1.083
C8: C7 1.488, C9 1.505, O10 1.217
C9: C8 1.505, H17 1.091, H18 1.091, H19 1.085
O10: C8 1.217

Double bonds: N4=C5, C6=C7, C8=O10
Triple bond: C2#C3

SMILES: CC#C/N=C/C=C\C(C)=O